**Calculated isomers (isolated molecules, 298.15 K, ±0.3 kcal/mol)**

C11H15N:

isomer: enthalpy above the lowest of these (kcal/mol)
- C[C@H]1CC[C@@H]1c1ccc(N)cc1: 0.0
- C[C@H]1CC[C@H]1c1ccc(N)cc1: 1.5

C16H26N2O2S:

- Cc1nc([C@H](O)CCC[C@H]2CCC[C@H]3CCS[C@H]3C2)no1: 0.0
- Cc1nc([C@H](O)CCC[C@@H]2CCC[C@H]3CCS[C@@H]3C2)no1: 0.3
- Cc1nc([C@H](O)CCC[C@H]2CCC[C@H]3CCS[C@@H]3C2)no1: 0.6
- Cc1nc([C@H](O)CCC[C@H]2CCC[C@@H]3CCS[C@@H]3C2)no1: 1.0

C14H21BrFNO5:

- COC(=O)[C@H]1COC[C@H]([C@@H](O)[C@]2(F)CCC[C@@H]2C(N)=O)[C@@H]1Br: 0.0
- COC(=O)[C@H]1COC[C@H]([C@H](O)[C@@]2(F)CCC[C@@H]2C(N)=O)[C@@H]1Br: 0.3
- COC(=O)[C@H]1COC[C@H]([C@H](O)[C@]2(F)CCC[C@@H]2C(N)=O)[C@H]1Br: 2.5
- COC(=O)[C@H]1COC[C@H]([C@H](O)[C@]2(F)CCC[C@H]2C(N)=O)[C@H]1Br: 3.4